**Isomers (calculated, gas phase, 298.15 K)**

C13H22N2O (±0.011 eV)

isomer	relative enthalpy (eV)
CCN1CO[C@@H]2C[C@](C#N)(C(C)(C)C)C[C@H]21	0.626
CCN1CO[C@@H]2C[C@@](C#N)(C(C)(C)C)C[C@H]21	0.618
CCN1CO[C@@H]2C[C@@](C#N)(C(C)(C)C)C[C@@H]21	0.095
CCN1CO[C@@H]2C[C@](C#N)(C(C)(C)C)C[C@@H]21	0.000

C7H11NOSi (±0.009 eV)

isomer	relative enthalpy (eV)
C=C[C@@H](CC#N)O/C=C\[SiH3]	0.054
C=C[C@@H](CC#N)O/C=C/[SiH3]	0.000

C12H17NO (±0.01 eV)

isomer	relative enthalpy (eV)
Cc1cccc(/C=N\OC(C)(C)C)c1	0.083
Cc1cccc(/C=N/OC(C)(C)C)c1	0.000

C17H21N3O3 (±0.04 eV)

isomer	relative enthalpy (eV)
NC[C@@H]1OCC[C@@H]1C#C[C@@H]1CC[C@H](CC(=O)c2ncccn2)O1	0.641
O=C[C@@H]1CCCON(CC[C@H](O)c2cccc3ncncc23)C1	0.000

C9H16SSi (±0.009 eV)

isomer	relative enthalpy (eV)
C=C[C@@H](S/C=C\[SiH3])C1CCC1	0.050
C=C[C@@H](S/C=C/[SiH3])C1CCC1	0.000

C10H10O (±0.009 eV)

isomer	relative enthalpy (eV)
C#C/C=C\O[C@@H](C#CC)C=C	0.047
C#C/C=C/O[C@@H](C#CC)C=C	0.000